Calculated interaction energies of C#CCCO[SiH3] and C (methane), C···C (gas phase, molecules kept rigid in the shapes that they have in contact, zero with the same shapes far apart, machine-learned potential, ±0.4 kJ/mol)

| distance (Å) | energy (kJ/mol) |
| --- | --- |
| 3.22 | -2 |
| 3.42 | -6 |
| 3.62 | -6 |
| 3.82 | -6 |
| 4.02 | -5 |
| 4.32 | -4 |
| 4.62 | -3 |
| 5.12 | -1 |
| 5.62 | -1 |
| 6.62 | 0 |
| 7.62 | 0 |
| 9.62 | 0 |